Bond strengths (computed, gas phase, 298.15 K, from a machine-learned potential, ±0.6 kcal/mol)

**C#CC1CCCC(SC)N1**

{"bond": "C-C", "radicals_formed": "[C]#C + CSC1CCC[CH]N1", "bond_dissociation_enthalpy_kcal_per_mol": 117.3}
{"bond": "C-S", "radicals_formed": "C#CC1CCC[CH]N1 + C[S]", "bond_dissociation_enthalpy_kcal_per_mol": 67.9}
{"bond": "C-S", "radicals_formed": "C#CC1CCCC([S])N1 + [CH3]", "bond_dissociation_enthalpy_kcal_per_mol": 74.0}
{"bond": "C-H", "radicals_formed": "[C]#CC1CCCC(SC)N1 + [H]", "bond_dissociation_enthalpy_kcal_per_mol": 132.3}
{"bond": "C-H", "radicals_formed": "C#C[C]1CCCC(SC)N1 + [H]", "bond_dissociation_enthalpy_kcal_per_mol": 81.6}
{"bond": "C-H", "radicals_formed": "C#CC1[CH]CCC(SC)N1 + [H]", "bond_dissociation_enthalpy_kcal_per_mol": 101.4}
{"bond": "C-H", "radicals_formed": "C#CC1C[CH]CC(SC)N1 + [H]", "bond_dissociation_enthalpy_kcal_per_mol": 99.6}
{"bond": "C-H", "radicals_formed": "C#CC1CC[CH]C(SC)N1 + [H]", "bond_dissociation_enthalpy_kcal_per_mol": 100.0}
{"bond": "C-H", "radicals_formed": "C#CC1CCC[C](SC)N1 + [H]", "bond_dissociation_enthalpy_kcal_per_mol": 89.3}
{"bond": "C-H", "radicals_formed": "C#CC1CCCC(S[CH2])N1 + [H]", "bond_dissociation_enthalpy_kcal_per_mol": 95.6}
{"bond": "N-H", "radicals_formed": "C#CC1CCCC(SC)[N]1 + [H]", "bond_dissociation_enthalpy_kcal_per_mol": 97.5}

**COc1c[nH]c2cc(C(F)(F)F)ccc12**

{"bond": "C-O", "radicals_formed": "[CH3] + [O]c1c[nH]c2cc(C(F)(F)F)ccc12", "bond_dissociation_enthalpy_kcal_per_mol": 55.5}
{"bond": "C-O", "radicals_formed": "C[O] + FC(F)(F)c1ccc2[c]c[nH]c2c1", "bond_dissociation_enthalpy_kcal_per_mol": 104.9}
{"bond": "C-C", "radicals_formed": "COc1c[nH]c2c[c]ccc12 + F[C](F)F", "bond_dissociation_enthalpy_kcal_per_mol": 111.9}
{"bond": "C-F", "radicals_formed": "COc1c[nH]c2cc([C](F)F)ccc12 + [F]", "bond_dissociation_enthalpy_kcal_per_mol": 119.6}
{"bond": "C-H", "radicals_formed": "[CH2]Oc1c[nH]c2cc(C(F)(F)F)ccc12 + [H]", "bond_dissociation_enthalpy_kcal_per_mol": 97.9}
{"bond": "C-H", "radicals_formed": "COc1[c][nH]c2cc(C(F)(F)F)ccc12 + [H]", "bond_dissociation_enthalpy_kcal_per_mol": 115.9}
{"bond": "N-H", "radicals_formed": "COC1=C[N]c2cc(C(F)(F)F)ccc21 + [H]", "bond_dissociation_enthalpy_kcal_per_mol": 85.3}
{"bond": "C-H", "radicals_formed": "COc1c[nH]c2[c]c(C(F)(F)F)ccc12 + [H]", "bond_dissociation_enthalpy_kcal_per_mol": 115.1}
{"bond": "C-H", "radicals_formed": "COc1c[nH]c2cc(C(F)(F)F)[c]cc12 + [H]", "bond_dissociation_enthalpy_kcal_per_mol": 114.6}
{"bond": "C-H", "radicals_formed": "COc1c[nH]c2cc(C(F)(F)F)c[c]c12 + [H]", "bond_dissociation_enthalpy_kcal_per_mol": 114.5}

**COCC=CC=Nc1ccncc1**

{"bond": "C-O", "radicals_formed": "[CH3] + [O]CC=CC=Nc1ccncc1", "bond_dissociation_enthalpy_kcal_per_mol": 84.2}
{"bond": "C-O", "radicals_formed": "C[O] + [CH2]C=CC=Nc1ccncc1", "bond_dissociation_enthalpy_kcal_per_mol": 65.3}
{"bond": "C-C", "radicals_formed": "[CH2]OC + [CH]=CC=Nc1ccncc1", "bond_dissociation_enthalpy_kcal_per_mol": 99.0}
{"bond": "C-C", "radicals_formed": "[CH]=CCOC + [CH]=Nc1ccncc1", "bond_dissociation_enthalpy_kcal_per_mol": 106.9}
{"bond": "C-N", "radicals_formed": "COCC=CC=[N] + [c]1ccncc1", "bond_dissociation_enthalpy_kcal_per_mol": 92.0}
{"bond": "C-H", "radicals_formed": "[CH2]OCC=CC=Nc1ccncc1 + [H]", "bond_dissociation_enthalpy_kcal_per_mol": 96.3}
{"bond": "C-H", "radicals_formed": "CO[CH]C=CC=Nc1ccncc1 + [H]", "bond_dissociation_enthalpy_kcal_per_mol": 74.7}
{"bond": "C-H", "radicals_formed": "COC[C]=CC=Nc1ccncc1 + [H]", "bond_dissociation_enthalpy_kcal_per_mol": 109.8}
{"bond": "C-H", "radicals_formed": "COCC=[C]C=Nc1ccncc1 + [H]", "bond_dissociation_enthalpy_kcal_per_mol": 104.7}
{"bond": "C-H", "radicals_formed": "COCC=C[C]=Nc1ccncc1 + [H]", "bond_dissociation_enthalpy_kcal_per_mol": 98.8}
{"bond": "C-H", "radicals_formed": "COCC=CC=Nc1[c]cncc1 + [H]", "bond_dissociation_enthalpy_kcal_per_mol": 114.8}
{"bond": "C-H", "radicals_formed": "COCC=CC=Nc1c[c]ncc1 + [H]", "bond_dissociation_enthalpy_kcal_per_mol": 106.4}